Calculated electron affinities of radicals (gas phase, 298.15 K, from a machine-learned potential, ±0.5 kcal/mol)

radical: anion; electron affinity (kcal/mol)
[CH2]S(=O)(=O)c1coc(F)n1: [CH2-]S(=O)(=O)c1coc(F)n1; 61.7
O=C1C=CC=C[C]1C1CO1: O=c1cccc[c-]1C1CO1; 56.3